Distorted molecules: calculated positions (bohr), relaxed positions (bohr), forces (hartree/bohr, ±0.00018) and work on the way back, half of force times distance (hartree); atoms in the order of the SMILES, hydrogens last

COC(=O)C(=O)/C=C\[C@@H](O)CC#N

{"atoms": ["C", "O", "C", "O", "C", "O", "C", "C", "C", "O", "C", "C", "N", "H", "H", "H", "H", "H", "H", "H", "H", "H"],
 "positions": [[3.21, 7.847, 0.282], [1.367, 6.035, -0.217], [2.176, 3.508, 0.879], [4.548, 3.462, 1.952], [0.769, 1.313, 0.473], [-1.118, 1.323, -0.46], [1.852, -1.176, 0.891], [1.038, -3.147, 0.359], [-1.228, -3.558, -1.092], [-0.791, -6.242, -2.31], [-3.305, -4.009, 0.459], [-5.778, -4.789, -0.954], [-7.526, -5.225, -2.249], [3.071, 8.253, 2.281], [1.608, 9.553, -0.068], [4.47, 7.965, -0.664], [3.764, -0.943, 1.993], [2.419, -4.923, 0.845], [-1.313, -2.247, -2.402], [-2.257, -6.326, -3.633], [-3.764, -2.177, 1.17], [-3.36, -5.246, 1.839]],
 "relaxed_positions": [[2.791, 8.062, 0.403], [1.355, 5.794, 0.017], [2.442, 3.724, 0.901], [4.455, 3.633, 1.966], [0.814, 1.366, 0.431], [-1.312, 1.57, -0.398], [2.045, -1.041, 1.074], [1.162, -3.294, 0.323], [-1.157, -3.801, -1.214], [-0.754, -6.183, -2.364], [-3.506, -3.856, 0.5], [-5.711, -4.599, -0.988], [-7.348, -5.237, -2.287], [3.091, 8.374, 2.409], [1.666, 9.564, -0.414], [4.61, 7.912, -0.539], [3.787, -0.925, 2.128], [2.202, -4.985, 0.825], [-1.428, -2.324, -2.626], [-2.154, -6.532, -3.469], [-3.818, -1.993, 1.31], [-3.232, -5.227, 2.011]],
 "forces": [[-0.3767, 0.0654, 0.2202], [0.0078, -0.1302, 0.0218], [0.1853, 0.1414, 0.0444], [-0.1426, -0.0016, -0.0593], [0.1184, -0.0685, 0.0496], [-0.2171, 0.0348, -0.0962], [0.2033, 0.2727, 0.1392], [-0.0362, -0.2987, -0.0515], [0.0569, -0.1488, -0.0089], [-0.043, 0.0417, -0.037], [-0.127, 0.0596, -0.0417], [0.0069, 0.0114, -0.02], [0.0266, 0.0041, 0.0236], [0.0342, -0.0109, 0.0073], [0.0548, -0.0239, -0.0091], [0.2912, 0.0176, -0.2053], [-0.0358, -0.0118, -0.0227], [-0.0473, 0.0377, -0.0143], [-0.0194, 0.0578, -0.068], [0.0463, -0.0012, 0.0395], [-0.0117, 0.0137, 0.0175], [0.0254, -0.0622, 0.0712]],
 "work": [[0.0993], [0.0182], [0.0404], [0.0061], [-0.0002], [0.0224], [0.0508], [0.0206], [0.0206], [0.0014], [0.0165], [0.0017], [0.0019], [0.0001], [0.003], [0.0071], [-0.0021], [0.0041], [0.0065], [0.0057], [0.0028], [0.0072]]}

Sum of the work: 0.3342 hartree. Energy above the relaxed shape: 0.3250 hartree

Fc1ccc(/C=C\C=C/[C@@H]2CO2)cc1

{"atoms": ["F", "C", "C", "C", "C", "C", "C", "C", "C", "C", "C", "O", "C", "C", "H", "H", "H", "H", "H", "H", "H", "H", "H", "H", "H"],
 "positions": [[-7.421, 5.282, 4.872], [-6.223, 3.766, 3.335], [-4.064, 2.553, 4.191], [-2.944, 0.913, 2.467], [-3.319, 0.65, 0.287], [-2.271, -0.994, -1.879], [0.321, -1.047, -2.164], [2.334, 0.15, -0.865], [4.645, -0.674, -1.003], [6.179, -2.595, -2.096], [8.006, -3.982, -1.013], [8.205, -2.395, -2.737], [-5.547, 1.957, -0.93], [-7.045, 3.57, 0.928], [-3.12, 2.547, 5.965], [-0.906, -0.058, 3.075], [-3.621, -1.646, -3.37], [1.052, -2.746, -3.697], [1.458, 1.283, 0.339], [6.04, 0.509, 0.563], [4.808, -3.969, -3.379], [8.657, -5.796, -1.402], [8.655, -3.452, 0.566], [-5.992, 1.715, -2.994], [-8.565, 4.816, 0.377]],
 "relaxed_positions": [[-7.233, 5.136, 5.065], [-6.011, 3.68, 3.384], [-3.937, 2.3, 4.179], [-2.678, 0.802, 2.427], [-3.468, 0.689, -0.094], [-2.179, -0.883, -1.985], [0.328, -1.253, -2.217], [2.279, 0.023, -0.766], [4.744, -0.594, -0.727], [5.911, -2.752, -2.033], [8.149, -3.984, -0.957], [8.397, -2.287, -3.031], [-5.609, 2.07, -0.799], [-6.883, 3.586, 0.922], [-3.351, 2.388, 6.13], [-1.093, -0.33, 3.036], [-3.402, -1.809, -3.343], [0.944, -2.536, -3.689], [1.694, 1.648, 0.33], [6.043, 0.557, 0.356], [4.734, -3.873, -3.272], [8.516, -5.949, -1.389], [8.895, -3.291, 0.819], [-6.269, 1.975, -2.73], [-8.523, 4.679, 0.386]],
 "forces": [[-0.0189, 0.0205, 0.0194], [0.0431, -0.0154, 0.0294], [-0.0112, -0.012, -0.0142], [0.1531, 0.0, 0.286], [-0.1375, -0.0283, -0.3782], [0.0439, 0.0284, 0.0297], [-0.0233, -0.0978, -0.0854], [-0.0347, -0.0606, -0.0456], [0.0902, 0.0784, 0.0999], [-0.4666, -0.0833, 0.0025], [0.0201, -0.1597, 0.0732], [0.38, 0.1744, -0.243], [-0.0176, 0.0321, 0.0769], [0.0289, -0.0384, -0.097], [-0.0097, 0.0131, 0.0164], [-0.0568, 0.0199, -0.0004], [0.0182, -0.0014, 0.0223], [-0.0222, 0.0549, 0.0357], [-0.0049, 0.0686, 0.06], [-0.0339, -0.0279, -0.0438], [0.0234, 0.0284, 0.0181], [-0.0093, -0.0389, -0.0137], [0.0477, 0.0432, 0.1272], [0.0018, 0.0069, 0.0293], [-0.0037, -0.0053, -0.0047]],
 "work": [[-0.0014], [0.006], [0.0009], [0.0146], [0.0817], [0.002], [0.0123], [0.0025], [0.0214], [0.0691], [0.0036], [0.0816], [0.0074], [0.0023], [0.0014], [0.0026], [0.0024], [0.0071], [0.0117], [0.0038], [0.0015], [0.0035], [0.0253], [0.0045], [0.0003]]}

Sum of the work: 0.3683 hartree. Energy above the relaxed shape: 0.3364 hartree